# Geometry and vibrations of CCNS(=O)(=O)c1cccc(N)c1, C8H12N2O2S (calculated, gas phase, Å, at the energy minimum)

25
C8H12N2O2S
H -1.86 -1.60 1.08
C -0.60 1.15 -0.70
S -0.28 0.55 1.93
H 3.17 1.80 -1.27
H -1.65 0.99 -0.52
C -0.82 -1.90 1.04
N -0.10 -1.07 1.99
N -1.03 1.56 -3.05
C -0.67 -3.36 1.42
H -0.73 2.15 -3.80
H 0.37 -3.66 1.41
H 2.35 1.21 1.00
H -0.46 -1.74 0.01
C 0.31 1.05 0.35
H 0.88 -1.31 2.12
C 2.12 1.61 -1.11
C 1.23 1.72 -2.17
H 1.59 1.98 -3.15
C 1.67 1.27 0.17
H -1.07 -3.53 2.42
O 0.61 1.08 2.92
H -1.21 -3.99 0.72
O -1.68 0.81 1.96
C -0.14 1.50 -1.98
H -1.98 1.74 -2.79

Frequencies (harmonic, cm-1): 30, 46, 70, 134, 164, 174, 223, 257, 278, 294, 304, 341, 362, 417, 446, 479, 520, 538, 576, 597, 622, 646, 700, 717, 800, 815, 867, 894, 905, 918, 964, 990, 1012, 1086, 1096, 1110, 1140, 1149, 1170, 1185, 1202, 1298, 1303, 1340, 1348, 1378, 1400, 1423, 1455, 1488, 1503, 1508, 1522, 1531, 1633, 1648, 1670, 3013, 3044, 3108, 3127, 3140, 3177, 3193, 3198, 3218, 3557, 3571, 3674
Zero-point energy: 5.499 eV
Entropy at 298.15 K (vibrations below 60 cm^-1 counted as 60): 470.8 J/(mol K)
Rotational constants (GHz): 1.040, 0.489, 0.432